**Conformers of [N-]=[N+]=NC[C@@H](O)C[N+](=O)[O-] (computed, isolated molecules, atoms numbered as in the SMILES, hydrogens last, machine-learned potential, ±0.004 eV)**

conformer	shape	relative energy (eV)
1	N2-N3-C4-C5 82°; N3-C4-C5-O6 -66°; C4-C5-O6-H14 177°; C4-C5-C7-N8 171°; C5-C7-N8-O9 -150°; hydrogen bond O6-H···O10 2.05 Å	0.000
2	N2-N3-C4-C5 -180°; N3-C4-C5-O6 176°; C4-C5-O6-H14 -175°; C4-C5-C7-N8 174°; C5-C7-N8-O9 -166°; hydrogen bond O6-H···O10 2.12 Å	0.024
3	N2-N3-C4-C5 178°; N3-C4-C5-O6 175°; C4-C5-O6-H14 78°; C4-C5-C7-N8 -56°; C5-C7-N8-O9 133°; hydrogen bond O6-H···O10 2.03 Å	0.036
4	N2-N3-C4-C5 -174°; N3-C4-C5-O6 -56°; C4-C5-O6-H14 45°; C4-C5-C7-N8 63°; C5-C7-N8-O9 74°; hydrogen bond O6-H···N3 2.25 Å	0.060
5	N2-N3-C4-C5 -178°; N3-C4-C5-O6 59°; C4-C5-O6-H14 -52°; C4-C5-C7-N8 61°; C5-C7-N8-O9 75°	0.080